Torsional energies, computed (isolated molecules, the rest relaxed at each angle, atoms numbered as in the SMILES, hydrogens last, ±0.4 kJ/mol):

C[C@@H](N=O)[Si](C)(C)C

{"c1_c2_n3_o4_angle_degrees": -120, "torsional_energy_kj_per_mol": 6.8}
{"c1_c2_n3_o4_angle_degrees": -60, "torsional_energy_kj_per_mol": 23.9}
{"c1_c2_n3_o4_angle_degrees": 0, "torsional_energy_kj_per_mol": 2.9}
{"c1_c2_n3_o4_angle_degrees": 60, "torsional_energy_kj_per_mol": 11.7}
{"c1_c2_n3_o4_angle_degrees": 120, "torsional_energy_kj_per_mol": 18.2}
{"c1_c2_n3_o4_angle_degrees": 180, "torsional_energy_kj_per_mol": 12.5}

C/N=C/CC(F)F

{"c3_c4_c5_f6_angle_degrees": -120, "torsional_energy_kj_per_mol": 15.7}
{"c3_c4_c5_f6_angle_degrees": -60, "torsional_energy_kj_per_mol": 2.6}
{"c3_c4_c5_f6_angle_degrees": 0, "torsional_energy_kj_per_mol": 18.7}
{"c3_c4_c5_f6_angle_degrees": 60, "torsional_energy_kj_per_mol": 2.6}
{"c3_c4_c5_f6_angle_degrees": 120, "torsional_energy_kj_per_mol": 15.7}
{"c3_c4_c5_f6_angle_degrees": 180, "torsional_energy_kj_per_mol": 0.0}

CC(=S)c1ccc([N+](=O)[O-])cc1

{"c6_c7_n8_o9_angle_degrees": -120, "torsional_energy_kj_per_mol": 14.2}
{"c6_c7_n8_o9_angle_degrees": -60, "torsional_energy_kj_per_mol": 14.2}
{"c6_c7_n8_o9_angle_degrees": 0, "torsional_energy_kj_per_mol": 0.0}
{"c6_c7_n8_o9_angle_degrees": 60, "torsional_energy_kj_per_mol": 14.2}
{"c6_c7_n8_o9_angle_degrees": 120, "torsional_energy_kj_per_mol": 14.2}
{"c6_c7_n8_o9_angle_degrees": 180, "torsional_energy_kj_per_mol": 0.0}